One bond to hydrogen stretched or pressed: calculated positions (Å) and forces (eV/Å, ±0.009); atoms in the order of the SMILES, hydrogens last

molecule                      bond    relaxed length (Å)  length (Å)  force on H, away from its neighbour (eV/Å)  energy above the relaxed shape (eV)
C=C/C=C(/C(=O)CC=C)[S@](C)=O  C3–H16  1.085               1.411       -4.609                                      1.014
C/C(O)=C\c1ccc(F)cc1          C1–H12  1.085               0.954       6.577                                       0.378
CC1([SiH3])OCCO1              C6–H17  1.087               1.412       -4.533                                      1.002

C=C/C=C(/C(=O)CC=C)[S@](C)=O

atom x y z Fx Fy Fz
C1 2.328 1.163 -2.404 0.068 -0.014 -0.025
C2 2.048 0.253 -1.460 -0.317 0.422 -0.142
C3 0.833 0.373 -0.678 -2.163 2.848 -0.891
C4 0.389 -0.401 0.336 -0.241 0.464 -0.225
C5 -0.882 -0.125 1.050 -0.067 0.036 0.023
O6 -1.150 -0.753 2.058 0.021 -0.016 -0.006
C7 -1.855 0.910 0.511 -0.053 -0.016 0.055
C8 -2.542 0.418 -0.732 0.039 0.016 -0.022
C9 -3.822 0.057 -0.762 -0.056 -0.017 0.033
S10 1.180 -1.917 0.909 0.107 -0.038 -0.022
C11 1.875 -1.222 2.418 -0.022 -0.021 0.012
O12 2.339 -2.223 0.037 -0.020 -0.009 0.018
H13 1.665 1.998 -2.595 -0.014 -0.030 0.026
H14 3.225 1.093 -3.000 0.022 -0.009 -0.005
H15 2.702 -0.581 -1.264 -0.027 -0.070 0.076
H16 0.016 1.467 -1.035 2.756 -3.534 1.084
H17 -1.334 1.849 0.316 -0.046 -0.021 0.042
H18 -2.584 1.078 1.301 0.002 -0.010 -0.002
H19 -1.943 0.338 -1.631 -0.007 -0.007 0.019
H20 -4.280 -0.306 -1.671 0.003 0.004 -0.004
H21 -4.442 0.112 0.123 0.005 0.001 -0.015
H22 1.068 -0.874 3.057 0.009 -0.002 -0.010
H23 2.555 -0.421 2.139 0.013 0.016 -0.008
H24 2.421 -2.034 2.894 -0.011 0.007 -0.013

C/C(O)=C\c1ccc(F)cc1

atom x y z Fx Fy Fz
C1 -0.434 -2.575 0.091 2.638 -4.183 -3.828
C2 0.175 -1.920 -1.099 0.049 -0.065 -0.089
O3 0.446 -2.848 -2.067 0.013 0.015 0.009
C4 0.415 -0.612 -1.283 -0.018 -0.055 0.010
C5 0.194 0.464 -0.307 -0.004 0.011 0.021
C6 0.522 0.336 1.047 -0.027 -0.008 -0.050
C7 0.305 1.377 1.943 0.011 0.005 0.040
C8 -0.227 2.560 1.469 -0.007 -0.007 -0.021
F9 -0.434 3.572 2.328 0.000 0.015 0.020
C10 -0.542 2.740 0.135 -0.006 -0.001 -0.029
C11 -0.326 1.687 -0.745 0.007 0.007 0.024
H12 -0.837 -1.936 0.674 -2.758 4.416 4.018
H13 0.316 -3.141 0.644 0.033 -0.069 -0.065
H14 -1.191 -3.281 -0.249 0.059 -0.047 -0.044
H15 0.875 -2.410 -2.806 0.002 0.005 -0.017
H16 0.783 -0.303 -2.257 0.002 -0.004 -0.003
H17 0.974 -0.578 1.402 0.009 -0.024 0.010
H18 0.561 1.285 2.988 -0.007 -0.001 -0.011
H19 -0.948 3.683 -0.199 0.005 -0.008 0.006
H20 -0.572 1.812 -1.791 -0.003 0.002 -0.001

CC1([SiH3])OCCO1

atom x y z Fx Fy Fz
C1 -1.037 1.562 0.121 -0.016 -0.022 0.019
C2 0.004 0.465 0.088 0.054 0.029 -0.054
Si3 1.787 1.015 0.462 0.042 0.015 0.009
O4 -0.038 -0.145 -1.211 -0.060 -0.017 0.022
C5 -0.100 -1.550 -1.015 0.120 -0.223 0.062
C6 -0.851 -1.655 0.293 0.833 -2.951 1.997
O7 -0.309 -0.568 1.031 -0.167 -0.340 0.065
H8 -0.841 2.283 -0.672 0.008 -0.002 0.001
H9 -1.015 2.075 1.081 0.001 -0.004 -0.001
H10 -2.027 1.131 -0.031 0.008 0.005 -0.004
H11 2.158 2.137 -0.425 -0.012 -0.011 0.002
H12 1.899 1.447 1.869 -0.006 0.001 -0.006
H13 2.674 -0.136 0.215 -0.005 -0.005 -0.004
H14 -0.618 -1.986 -1.865 -0.017 -0.014 0.024
H15 0.902 -1.978 -0.928 -0.005 0.016 -0.008
H16 -1.927 -1.528 0.142 0.053 -0.269 0.216
H17 -0.603 -2.844 1.013 -0.832 3.792 -2.340